**Calculated enthalpies of isomers (isolated molecules, 298.15 K)**

**C8H8BrN (±0.2 kcal/mol)**

isomer,enthalpy above the lowest of these (kcal/mol)
Nc1ccc(/C=C/Br)cc1,0.0
Nc1ccc(/C=C\Br)cc1,1.0

**C6H8N2 (±0.18 kcal/mol)**

isomer,enthalpy above the lowest of these (kcal/mol)
CC#C/N=C/C=C\N,0.0
CC#C/N=C/C=C/N,4.3
CC#C/N=C\C=C\N,4.5
CC#C/N=C\C=C/N,6.3

**C16H15N5O2 (±0.3 kcal/mol)**

isomer,enthalpy above the lowest of these (kcal/mol)
COc1cc(C=O)cc([C@H](C)[C@H](C#N)Cc2nc(C#N)n[nH]2)c1,0.0
COc1cc(C=O)cc([C@H](C)[C@@H](C#N)Cc2nc(C#N)n[nH]2)c1,0.1

**C10H9NO (±0.2 kcal/mol)**

isomer,enthalpy above the lowest of these (kcal/mol)
C=C(/C=C/c1ccco1)CC#N,0.0
C=C(/C=C\c1ccco1)CC#N,5.9

**C9H11NOS (±0.5 kcal/mol)**

isomer,enthalpy above the lowest of these (kcal/mol)
COCc1cc2c(cn1)CCS2,0.0
CC(=O)CC/N=C/c1cccs1,2.6
C=C[C@H](S/C=C\CC#N)[C@H]1CO1,54.4

**C14H11F3N2OS2 (±0.9 kcal/mol)**

isomer,enthalpy above the lowest of these (kcal/mol)
CO[C@H](c1nccs1)c1cc(C#N)cc(C(F)(F)F)c1SC,0.0
FC(F)(F)O[C@]1(C#Cc2cc3ccsc3cn2)CNCSC1,22.0